Conformers, calculated (isolated molecules, atoms numbered as in the SMILES, hydrogens last, ±0.4 kJ/mol):

C#CC[C@H]1CC[C@H]([S@](C)=O)C1=O

conformer: shape, energy above the lowest (kJ/mol)
- 1: C2-C3-C4-C5 -55°; C6-C7-S8-C9 167°, 0.0
- 2: C2-C3-C4-C5 63°; C6-C7-S8-C9 167°, 0.5
- 3: C2-C3-C4-C5 62°; C6-C7-S8-C9 64°, 1.1
- 4: C2-C3-C4-C5 -54°; C6-C7-S8-C9 64°, 1.1
- 5: C2-C3-C4-C5 -54°; C6-C7-S8-C9 165°, 1.4

C#CC[C@H]1CC[C@H]([S@@](C)=O)C1=O

- 1: C2-C3-C4-C5 61°; C6-C7-S8-C9 180°, 0.0
- 2: C2-C3-C4-C5 -52°; C6-C7-S8-C9 178°, 0.4
- 3: C2-C3-C4-C5 168°; C6-C7-S8-C9 -177°, 8.4
- 4: C2-C3-C4-C5 64°; C6-C7-S8-C9 -73°, 10.0
- 5: C2-C3-C4-C5 -55°; C6-C7-S8-C9 -74°, 10.3

C#CC[C@H]1CC[C@@H]([S@](C)=O)C1=O

- 1: C2-C3-C4-C5 65°; C6-C7-S8-C9 -176°, 0.0
- 2: C2-C3-C4-C5 62°; C6-C7-S8-C9 179°, 4.8
- 3: C2-C3-C4-C5 -52°; C6-C7-S8-C9 63°, 9.0
- 4: C2-C3-C4-C5 168°; C6-C7-S8-C9 -177°, 9.1
- 5: C2-C3-C4-C5 64°; C6-C7-S8-C9 64°, 11.4